## Calculated acidities (isolated molecules, 298.15 K, ±0.02 eV)

### CSC1CCC(S(C)(=O)=O)CC1

ion formed: atom; deprotonation enthalpy (eV)
- [CH2-]S(=O)(=O)C1CCC(SC)CC1: C; 15.761
- CSC1CC[C-](S(C)(=O)=O)CC1: C; 15.853

### NC(S)C(=O)NCC1CC1

- NC([S-])C(=O)NCC1CC1: S; 14.740
- NC(S)C(=O)[N-]CC1CC1: N; 15.215
- N[C-](S)C(=O)NCC1CC1: C; 15.814

### C=Cc1ccc(Br)[nH]1

- C=Cc1ccc(Br)[n-]1: N; 14.811

### CC(=O)NCCc1cccc(CN)c1

- CC(=O)[N-]CCc1cccc(CN)c1: N; 15.489
- [CH2-]C(=O)NCCc1cccc(CN)c1: C; 16.066
- CC(=O)NCCc1cccc(C[NH-])c1: N; 16.412